Computed enthalpies of isomers of C7H11NO (gas phase, 298.15 K, ±0.8 kJ/mol)

{"isomer": "CC#C[C@@H]1O[C@H]1N(C)C", "enthalpy_above_the_lowest_of_these_kj_per_mol": 0}
{"isomer": "CC#C[C@@H]1O[C@@H]1N(C)C", "enthalpy_above_the_lowest_of_these_kj_per_mol": 3}